**Computed conformers (gas phase, atoms numbered as in the SMILES, hydrogens last, ±0.004 eV)**

CC(=N)[N+](=O)[O-]

conformer: shape | relative energy (eV)
1: C1-C2-N4-O5 -179°; hydrogen bond N3-H···O5 2.15 Å | 0.000
2: C1-C2-N4-O5 -1° | 0.214

CC(=N)[SiH3]

1: differs in other angles | 0.000
2: differs in other angles | 0.049

CC(=N)c1ccc(C#N)cc1

1: C1-C2-C4-C5 1° | 0.000
2: C1-C2-C4-C5 28° | 0.073